Computed conformers of CC(C)C[C@H](O)[C@H](O)C(F)(F)F (gas phase, atoms numbered as in the SMILES, hydrogens last, ±0.1 kcal/mol)

conformer	shape	ΔE (kcal/mol)
1	C1-C2-C4-C5 176°; C2-C4-C5-O6 -61°; C4-C5-O6-H23 -54°; C4-C5-C7-O8 174°; C5-C7-O8-H25 -34°; hydrogen bond O8-H···O6 2.09 Å	0.00
2	C1-C2-C4-C5 -178°; C2-C4-C5-O6 -174°; C4-C5-O6-H23 -55°; C4-C5-C7-O8 176°; C5-C7-O8-H25 -35°; hydrogen bond O8-H···O6 2.11 Å	0.18
3	C1-C2-C4-C5 -60°; C2-C4-C5-O6 -53°; C4-C5-O6-H23 -66°; C4-C5-C7-O8 59°; C5-C7-O8-H25 163°	0.77
4	C1-C2-C4-C5 67°; C2-C4-C5-O6 -71°; C4-C5-O6-H23 -52°; C4-C5-C7-O8 174°; C5-C7-O8-H25 -34°; hydrogen bond O8-H···O6 2.07 Å	1.63
5	C1-C2-C4-C5 57°; C2-C4-C5-O6 179°; C4-C5-O6-H23 66°; C4-C5-C7-O8 180°; C5-C7-O8-H25 -45°; hydrogen bond O8-H···O6 2.16 Å	2.17